A distorted molecule, computed positions (Å), displacements from the relaxed shape (Å), forces (meV/Å, ±9) and work on the way back, half of force times distance (meV). Atoms in the order of the SMILES, hydrogens last

CC(=O)OC1=CCC[C@H]1S

atom x y z dx dy dz Fx Fy Fz work
C1 3.169 -0.962 -1.116 -0.024 -0.004 -0.007 1333 -403 -266 14
C2 2.010 -0.828 -0.226 0.003 0.002 -0.021 -611 -355 577 7
O3 1.725 -1.541 0.700 -0.015 0.002 -0.022 137 -123 52 2
O4 1.267 0.225 -0.592 0.020 -0.010 -0.015 -1586 497 317 21
C5 -0.002 0.376 0.057 -0.038 -0.029 -0.006 2718 1943 28 80
C6 -0.374 1.587 0.515 0.015 0.006 -0.005 -706 -2109 -348 11
C7 -1.796 1.497 0.963 0.022 0.011 -0.013 -762 -252 171 11
C8 -2.057 -0.049 1.026 0.003 -0.015 -0.013 -515 200 571 6
C9 -0.995 -0.675 0.125 0.025 -0.015 0.028 -1550 595 -1017 38
S10 -1.571 -1.030 -1.576 0.047 0.020 0.008 -297 118 -367 7
H11 3.729 -0.023 -1.132 -0.009 -0.005 0.007 -99 -154 -86 -1
H12 2.847 -1.187 -2.131 -0.002 -0.013 -0.012 -74 94 14 1
H13 3.825 -1.773 -0.766 -0.008 -0.017 -0.013 -316 365 -95 1
H14 0.203 2.462 0.517 0.007 -0.026 0.011 690 883 -123 10
H15 -2.474 1.987 0.238 0.008 0.011 -0.022 263 -134 308 3
H16 -1.956 1.971 1.938 0.028 0.009 -0.004 -76 -105 -211 1
H17 -1.851 -0.406 2.046 0.001 -0.023 -0.004 -65 239 -203 2
H18 -3.092 -0.371 0.780 -0.018 -0.047 0.002 752 362 10 15
H19 -0.654 -1.600 0.481 -0.008 0.011 0.015 575 -1212 449 6
H20 -1.936 0.239 -1.903 -0.041 0.027 0.033 187 -450 219 6

Sum of the work: 242 meV. Energy above the relaxed shape: 240 meV